**Isomers (calculated, gas phase, 298.15 K)**

**C5H9ClO3S (±0.8 kJ/mol)**

isomer: relative enthalpy (kJ/mol)
CS(=O)(=O)[C@@H]1C[C@H](Cl)CO1: 5.6
CS(=O)(=O)[C@@H]1C[C@@H](Cl)CO1: 0.0

**C15H12N2O (±3 kJ/mol)**

Nc1ccc(-c2cccnc2-c2ccco2)cc1: 111.3
CC(=O)Cc1ncccc1-c1ccc(C#N)cc1: 73.1
N#CCC(=O)Nc1cccc(-c2ccccc2)c1: 26.9
N#Cc1cccc(NC(=O)Cc2ccccc2)c1: 26.9
N#Cc1ccc(-c2cccc(CC(N)=O)c2)cc1: 0.0